# Geometry (calculated, gas phase, Å, at the energy minimum)

11
C2H4N2O3
N 0.596 -0.407 0.895
N -1.197 -0.005 -0.810
H 0.977 1.390 -0.234
O -2.104 -0.821 -0.895
C 0.121 -0.578 -0.496
H -0.509 -0.074 2.374
O -1.307 1.200 -0.942
H 0.219 -1.568 -0.908
C 1.227 0.340 -0.191
H 2.241 0.051 -0.415
O -0.262 0.471 1.622

Structure: O=[N+]([O-])[C@H]1C[N@@]1O

10
C2H4N2O2
O -0.376 -0.686 2.118
C 0.013 0.528 -0.974
N -0.531 -0.523 -0.117
N -0.869 -0.072 1.194
H 0.050 1.519 -0.547
H 1.541 -0.213 0.434
O -1.675 0.832 1.262
H 1.250 -1.342 -0.979
C 0.905 -0.508 -0.388
H -0.307 0.466 -2.002

Structure: O=[N+]([O-])N1CC1

20
C6H10N2O2
H -1.660 2.581 -0.086
H 1.586 0.617 -1.082
O -3.666 1.066 0.212
H 2.124 0.595 1.344
H -0.404 2.111 1.166
C -0.985 1.831 0.299
C -0.475 0.789 -0.634
H -0.850 0.849 -1.649
N -1.501 0.464 0.363
C 0.845 0.109 -0.462
H 2.940 -1.437 0.131
H 1.822 -2.333 1.175
C 1.912 -1.497 0.486
H -0.047 -1.875 -0.420
H 1.223 -1.779 -1.661
N -2.806 0.307 -0.186
O -2.949 -0.625 -0.950
C 1.399 -0.120 0.962
H 0.585 -0.234 1.676
C 0.907 -1.420 -0.684

Structure: O=[N+]([O-])N1C[C@H]1C1CCC1

10
C2H3ClN2O2
H -0.215 1.201 -1.139
N 1.495 -0.037 0.328
C -0.580 0.206 -0.929
O 1.727 -0.134 1.513
H -0.764 0.641 1.235
Cl -2.152 -1.252 0.898
N 0.288 -0.663 -0.128
O 2.191 0.465 -0.527
C -0.906 -0.117 0.480
H -1.085 -0.310 -1.730

Structure: O=[N+]([O-])N1C[C@H]1Cl

11
C2H4N2O3
H 0.772 1.242 -0.048
H -1.668 0.732 0.080
H 2.122 -0.026 1.396
O -1.245 -0.543 -2.053
C -0.987 0.109 0.641
O 1.225 0.161 1.685
H -1.382 -0.387 1.514
N -0.073 -0.740 -0.137
O 0.925 -0.436 -2.116
N -0.143 -0.535 -1.548
C 0.453 0.422 0.585

Structure: O=[N+]([O-])N1C[C@H]1O

27
C11H12N2O2
H -1.104 0.210 -1.310
H 1.248 1.416 1.168
C 0.916 -0.491 0.242
H 0.451 -2.489 -0.389
H 1.941 -0.750 -3.110
N 0.867 0.767 -2.005
C -1.218 1.918 -2.717
C 0.228 0.082 2.494
C 0.836 0.424 1.296
O -1.006 -0.719 4.765
H 0.370 -1.318 -2.365
H -0.619 2.289 -3.533
H -2.253 1.716 -2.945
C -0.294 -1.196 2.626
C 0.383 -1.768 0.413
H 0.155 0.777 3.315
C -0.226 -2.132 1.608
C -0.878 2.415 -1.334
H -0.638 -3.117 1.760
O -1.354 -2.715 3.999
H -0.056 3.109 -1.253
C 1.195 -0.615 -2.341
C -0.524 1.019 -1.743
C 1.583 -0.065 -1.019
N -0.933 -1.572 3.893
H -1.680 2.550 -0.625
H 2.611 0.254 -0.889

Structure: O=[N+]([O-])c1ccc([C@H]2C[N@@]2C2CC2)cc1